Enthalpies of isomers of C4H7NO3 (calculated, isolated molecules, 298.15 K, ±0.8 kJ/mol)

isomer: enthalpy above the lowest of these (kJ/mol)
- C/C=N/OC(=O)CO: 0.0
- C/C=N\OC(=O)CO: 2.6